Distorted molecules, calculated positions (Å) and forces (meV/Å, ±9). Atoms in the order of the SMILES, hydrogens last

N#C[C@@H](CCO)Cc1cccs1:

Energy above the relaxed shape: 8202 meV

Positions:
N1 -1.623 1.520 1.524
C2 -1.620 0.659 0.829
C3 -1.291 -0.306 -0.093
C4 -0.466 0.268 -1.419
C5 -1.380 1.251 -1.918
O6 -2.443 0.699 -2.453
C7 -0.453 -1.466 0.524
C8 0.635 -1.003 0.996
C9 1.078 -0.252 1.914
C10 2.494 -0.067 2.127
C11 3.486 -0.414 1.133
S12 2.501 -1.164 0.131
H13 -2.150 -0.846 -0.531
H14 -0.293 -0.457 -2.095
H15 0.493 0.927 -1.102
H16 -0.887 1.746 -2.872
H17 -1.600 2.232 -1.449
H18 -3.157 1.120 -3.095
H19 -0.194 -2.293 -0.313
H20 -1.098 -1.714 1.562
H21 0.458 0.217 2.743
H22 3.072 0.636 2.989
H23 4.371 -0.606 0.848

Forces:
N1 -548 5331 4585
C2 205 -2959 -2901
C3 1489 -3884 -4563
C4 387 3680 6486
C5 2200 6693 -5215
O6 -7174 -3004 -2671
C7 -8759 -4123 -2388
C8 11859 940 -854
C9 2161 4071 6957
C10 5263 3985 2792
C11 -10075 1626 4603
S12 -4489 -4118 -5581
H13 7 778 236
H14 767 -2532 -2009
H15 -1913 -2131 -493
H16 389 -605 1425
H17 260 -1040 1316
H18 3189 -492 2465
H19 -1423 1405 2162
H20 1241 -616 -2866
H21 505 -749 -1102
H22 -2581 -1917 -1776
H23 7039 -337 -612

CC(=O)CC(=O)CCC(=O)CC#N:

Energy above the relaxed shape: 152 meV

Positions:
C1 -0.468 -2.445 -2.756
C2 -1.145 -2.304 -1.424
O3 -1.156 -3.176 -0.587
C4 -1.783 -0.947 -1.134
C5 -0.732 -0.124 -0.415
O6 0.066 0.551 -1.030
C7 -0.693 -0.244 1.087
C8 0.504 0.487 1.659
C9 0.405 1.972 1.386
O10 -0.648 2.561 1.390
C11 1.697 2.719 1.072
C12 2.803 2.319 1.936
N13 3.655 1.977 2.639
H14 0.034 -3.307 -2.799
H15 -1.221 -2.413 -3.544
H16 0.200 -1.598 -2.916
H17 -2.052 -0.435 -2.056
H18 -2.651 -1.104 -0.499
H19 -1.626 0.171 1.474
H20 -0.690 -1.306 1.343
H21 1.433 0.097 1.246
H22 0.555 0.357 2.742
H23 1.953 2.478 0.038
H24 1.516 3.787 1.150

Forces:
C1 -1812 3122 141
C2 -53 110 26
O3 16 -15 -29
C4 -18 -2 -16
C5 -16 -18 9
O6 21 18 -14
C7 -21 -27 0
C8 25 18 -6
C9 -5 -28 5
O10 -8 10 3
C11 22 -2 -12
C12 -19 9 -9
N13 12 -4 7
H14 1918 -3287 -166
H15 -19 56 11
H16 -50 28 8
H17 6 -19 23
H18 10 3 -1
H19 5 1 6
H20 -1 20 -3
H21 -4 0 9
H22 -5 0 -4
H23 -7 1 8
H24 1 6 4

CC(=O)N[C@@H](C#N)c1ccccc1:

Energy above the relaxed shape: 11874 meV

Positions:
C1 1.823 -3.261 -0.142
C2 1.471 -1.852 0.520
O3 1.173 -1.896 1.714
N4 1.538 -0.787 0.224
C5 1.175 0.455 0.609
C6 2.072 1.668 0.175
N7 2.666 2.450 -0.262
C8 -0.406 0.869 0.185
C9 -0.443 1.964 -0.707
C10 -1.878 2.174 -1.025
C11 -2.733 1.413 -0.705
C12 -2.583 0.618 0.463
C13 -1.424 0.228 0.613
H14 2.454 -2.752 -0.965
H15 2.310 -4.046 0.448
H16 0.790 -3.505 -0.500
H17 1.651 -0.873 -1.224
H18 1.206 0.459 1.800
H19 0.307 2.544 -1.350
H20 -1.989 2.743 -1.967
H21 -3.802 1.712 -0.944
H22 -3.552 -0.052 0.739
H23 -0.892 -0.313 1.422

Forces:
C1 -695 4260 -2496
C2 -600 -20982 9730
O3 -1445 -2138 4149
N4 3807 17899 -17245
C5 -2582 4757 3630
C6 -7754 -11769 4968
N7 6834 9085 -4712
C8 10739 5747 -4856
C9 -2741 -493 -336
C10 12881 8414 -7338
C11 -13359 -5603 5902
C12 -11573 -1463 -2912
C13 5994 -5787 7192
H14 -593 -2191 421
H15 -283 900 106
H16 1206 -493 -129
H17 -167 954 3788
H18 -67 -42 -2410
H19 -886 -1151 1757
H20 -270 440 890
H21 1213 -956 -247
H22 2432 1935 10
H23 -2090 -1324 142

CO/C=C(/O)CCC(=O)O:

Energy above the relaxed shape: 8205 meV

Positions:
C1 1.714 -0.912 -2.973
O2 0.737 -0.327 -1.977
C3 1.482 -0.357 -0.583
C4 0.677 -0.382 0.432
O5 1.357 -0.900 1.640
C6 -0.877 -0.581 0.106
C7 -1.551 0.804 0.540
C8 -1.360 1.272 2.013
O9 -0.767 0.657 2.733
O10 -2.162 2.316 2.038
H11 1.105 -0.615 -3.824
H12 1.728 -2.032 -2.859
H13 2.663 -0.294 -2.898
H14 2.487 -0.443 -0.513
H15 0.666 -0.414 2.386
H16 -1.064 -0.913 -0.591
H17 -1.064 -1.550 1.137
H18 -2.533 0.379 0.591
H19 -1.047 1.566 -0.128
H20 -1.954 2.506 3.043

Forces:
C1 -1907 1425 1140
O2 4031 -683 2709
C3 -4022 680 -4432
C4 -876 -3353 841
O5 -5037 3728 1491
C6 8333 9650 28754
C7 2162 -2411 -678
C8 -4260 701 -11715
O9 4550 -3190 8117
O10 1233 1476 5904
H11 829 -444 -717
H12 586 1286 -50
H13 -923 -1365 -273
H14 2985 -147 -505
H15 3025 -2152 -2573
H16 -5654 -9899 -22008
H17 -77 2796 -3114
H18 -1571 1613 -1044
H19 -1931 -575 283
H20 -1480 862 -2127

CC(=O)OC#CCC(F)F:

Energy above the relaxed shape: 889 meV

Positions:
C1 3.226 -1.483 -1.266
C2 2.157 -0.679 -0.447
O3 2.383 0.271 0.339
O4 0.929 -1.205 -0.797
C5 -0.016 -0.609 -0.080
C6 -0.950 -0.132 0.542
C7 -2.084 0.413 1.209
C8 -2.555 1.728 0.524
F9 -3.122 1.465 -0.710
F10 -3.593 2.320 1.287
H11 2.993 -1.322 -2.345
H12 4.166 -1.095 -1.110
H13 3.053 -2.489 -1.112
H14 -1.824 0.768 2.288
H15 -2.930 -0.294 1.309
H16 -1.823 2.409 0.376

Forces:
C1 -3267 2593 -1095
C2 3291 1781 814
O3 -1418 -3577 -2816
O4 -55 1187 1271
C5 -2274 493 771
C6 2214 -1407 -1535
C7 -1122 2140 2115
C8 -4011 -2622 469
F9 480 55 919
F10 1522 -812 -822
H11 2 22 722
H12 2053 407 752
H13 159 -2083 622
H14 -286 -776 -1707
H15 435 420 -243
H16 2279 2179 -238

CS/C=C\C(=O)OCc1ccco1:

Energy above the relaxed shape: 503 meV

Positions:
C1 1.002 2.103 4.289
S2 0.113 1.295 2.939
C3 0.864 2.121 1.617
C4 0.611 1.939 0.310
C5 -0.434 0.914 -0.091
O6 -1.044 0.267 0.581
O7 -0.476 0.954 -1.495
C8 -1.407 -0.015 -2.017
C9 -0.824 -1.373 -2.074
C10 -0.813 -2.417 -1.207
C11 -0.045 -3.449 -1.833
C12 0.353 -2.948 -3.028
O13 -0.111 -1.683 -3.197
H14 0.621 1.669 5.209
H15 2.070 1.911 4.223
H16 0.810 3.173 4.297
H17 1.611 2.851 1.905
H18 1.146 2.511 -0.432
H19 -2.301 -0.018 -1.400
H20 -1.638 0.338 -3.018
H21 -1.279 -2.427 -0.239
H22 0.183 -4.425 -1.445
H23 0.937 -3.345 -3.837

Forces:
C1 -24 -9 -10
S2 3 -4 210
C3 152 152 -216
C4 -805 -825 450
C5 6444 6784 -6366
O6 -5090 -5357 5239
O7 -535 -621 1012
C8 131 171 -181
C9 -17 -38 -35
C10 20 27 -60
C11 36 -22 2
C12 -26 15 29
O13 -6 -24 35
H14 1 -2 14
H15 -6 -6 -7
H16 -3 -13 -8
H17 11 11 37
H18 -143 -133 -97
H19 -53 -31 -36
H20 -71 -42 -17
H21 -17 -24 13
H22 -2 -3 -3
H23 3 -5 -4

C=C(C)/C=C\[C@@H](O)C=O:

Energy above the relaxed shape: 6408 meV

Positions:
C1 0.633 -0.187 1.819
C2 -0.612 -0.227 1.326
C3 -1.633 -0.920 1.951
C4 -1.027 0.765 0.099
C5 -0.402 0.584 -0.926
C6 0.811 -0.213 -1.542
O7 0.560 -0.703 -2.551
C8 1.962 0.997 -1.570
O9 2.463 1.019 -2.551
H10 0.702 -0.748 2.769
H11 1.437 0.500 1.325
H12 -2.314 -1.524 1.160
H13 -2.435 -0.134 2.129
H14 -1.544 -1.256 2.982
H15 -2.141 1.030 0.333
H16 -0.872 1.402 -1.888
H17 1.024 -0.861 -0.697
H18 1.374 -0.450 -3.165
H19 2.227 1.285 -0.458

Forces:
C1 639 887 -375
C2 2929 3712 -2625
C3 -6594 -529 -233
C4 -5526 -3097 10809
C5 2467 2928 -12033
C6 1252 9107 17069
O7 -98 -5634 -16312
C8 -6164 -4920 10834
O9 5997 2095 -9760
H10 1058 385 -691
H11 -1447 -1548 1471
H12 1859 388 2050
H13 515 -381 -78
H14 575 -966 -453
H15 2343 593 -1047
H16 1319 -2499 2231
H17 1030 -522 509
H18 -2156 -741 655
H19 2 743 -2020

CS(=O)(=O)C(=O)CC(=O)Cl:

Energy above the relaxed shape: 108 meV

Positions:
C1 -0.790 -2.166 -1.096
S2 -0.651 -1.213 0.386
O3 -1.947 -0.859 0.873
O4 0.323 -1.820 1.223
C5 0.120 0.346 -0.230
O6 0.407 0.464 -1.395
C7 0.313 1.398 0.826
C8 1.091 2.531 0.349
O9 0.677 3.598 0.045
Cl10 2.812 2.132 0.245
H11 0.195 -2.329 -1.512
H12 -1.427 -1.638 -1.787
H13 -1.252 -3.127 -0.757
H14 0.764 0.904 1.705
H15 -0.715 1.754 1.141

Forces:
C1 -418 -711 658
S2 24 459 -909
O3 -135 -41 117
O4 417 -313 662
C5 39 8 -834
O6 -171 -169 578
C7 -1971 -1007 1467
C8 854 859 -439
O9 -37 97 -13
Cl10 169 74 -43
H11 100 -31 11
H12 -217 47 -202
H13 383 831 -360
H14 -58 287 -322
H15 1017 -391 -371